# Enthalpies of isomers of C13H20N4, calculated (gas phase, 298.15 K, ±1.1 kJ/mol)

isomer: ΔH relative to the lowest isomer listed (kJ/mol)
c1cc(CN[C@]23CCCN[C@@H]2CCN3)ccn1: 0.0
c1cc(CN[C@]23CCCN[C@H]2CCN3)ccn1: 2.6